# Computed conformers (isolated molecules, atoms numbered as in the SMILES, hydrogens last, from a machine-learned potential, ±0.004 eV)

## CC[C@@H]1CCC[C@@H](F)C1

conformer: shape, ΔE (eV)
1: C1-C2-C3-C4 -174°; C2 on C3 equatorial; F8 on C7 axial, 0.000
2: C1-C2-C3-C4 62°; C2 on C3 equatorial; F8 on C7 axial, 0.034
3: C1-C2-C3-C4 -174°; C2 on C3 axial; F8 on C7 equatorial, 0.070
4: C1-C2-C3-C4 -178°, 0.260
5: C1-C2-C3-C4 58°, 0.287

## C=Cc1ccc2cc(OC(C)=O)oc2c1

1: C1-C2-C3-C4 2°; C7-C8-O9-C10 0°; C8-O9-C10-C11 -180°, 0.000
2: C1-C2-C3-C4 176°; C7-C8-O9-C10 -2°; C8-O9-C10-C11 180°, 0.001
3: C1-C2-C3-C4 10°; C7-C8-O9-C10 108°; C8-O9-C10-C11 177°, 0.031
4: C1-C2-C3-C4 169°; C7-C8-O9-C10 106°; C8-O9-C10-C11 177°, 0.033

## N#CC/C=N/COC(F)(F)F

1: C2-C3-C4-N5 129°; C4-N5-C6-O7 0°; N5-C6-O7-C8 -167°; C6-O7-C8-F9 -178°, 0.000
2: C2-C3-C4-N5 -128°; C4-N5-C6-O7 2°; N5-C6-O7-C8 -166°; C6-O7-C8-F9 -57°, 0.001
3: C2-C3-C4-N5 129°; C4-N5-C6-O7 -133°; N5-C6-O7-C8 91°; C6-O7-C8-F9 -55°, 0.088
4: C2-C3-C4-N5 135°; C4-N5-C6-O7 138°; N5-C6-O7-C8 -90°; C6-O7-C8-F9 176°, 0.102

16
N#CC/C=N/COC(F)(F)F conformer 1, 0.000 eV
N -2.3015 0.7158 -3.6153
C -1.3587 1.0099 -3.0155
C -0.1771 1.3684 -2.2301
C -0.1283 0.6071 -0.9329
N 0.9307 -0.0117 -0.6224
C 1.0166 -0.7167 0.6118
O -0.1996 -0.6174 1.3777
C -0.1028 -1.0244 2.6492
F -1.2913 -0.9247 3.2121
F 0.3102 -2.2923 2.7478
F 0.7607 -0.2855 3.3555
H 0.7255 1.1662 -2.8019
H -0.2226 2.4389 -2.0220
H -1.0143 0.6318 -0.3014
H 1.8398 -0.3000 1.1899
H 1.2126 -1.7656 0.3976

16
N#CC/C=N/COC(F)(F)F conformer 2, 0.001 eV
N 1.9506 -1.7586 3.3604
C 1.3933 -2.0000 2.3774
C 0.6939 -2.2760 1.1220
C 0.3729 -1.0035 0.3860
N -0.8152 -0.7975 0.0026
C -1.1449 0.3891 -0.7123
O 0.0110 1.2132 -0.9577
C -0.2593 2.4647 -1.3485
F -1.0192 2.4997 -2.4491
F -0.9113 3.1612 -0.4122
F 0.8795 3.0780 -1.6054
H 1.3403 -2.9032 0.5059
H -0.2266 -2.8195 1.3206
H 1.1890 -0.3061 0.2072
H -1.8719 0.9515 -0.1286
H -1.5820 0.1071 -1.6682

16
N#CC/C=N/COC(F)(F)F conformer 3, 0.088 eV
N 2.0074 0.7386 -3.9340
C 1.1392 0.8341 -3.1775
C 0.0566 0.9268 -2.1976
C 0.4021 0.1871 -0.9351
N 0.2864 0.7579 0.1881
C 0.6514 -0.0281 1.3426
O -0.3580 0.0777 2.3424
C -1.3183 -0.8568 2.2887
F -1.9143 -0.9200 1.0922
F -2.2269 -0.5704 3.1976
F -0.8450 -2.0845 2.5374
H -0.1468 1.9685 -1.9610
H -0.8408 0.4893 -2.6392
H 0.7347 -0.8496 -1.0453
H 1.5371 0.4107 1.7911
H 0.8352 -1.0812 1.1096

16
N#CC/C=N/COC(F)(F)F conformer 4, 0.102 eV
N 3.7890 0.7731 -1.2432
C 3.1571 0.1193 -0.5302
C 2.3376 -0.6758 0.3842
C 0.9977 -0.0355 0.6204
N -0.0525 -0.7403 0.5895
C -1.2868 -0.0603 0.9013
O -2.3130 -0.4703 0.0054
C -2.4285 0.2655 -1.1115
F -3.3456 -0.2884 -1.8771
F -1.2860 0.3464 -1.7981
F -2.8022 1.5243 -0.8491
H 2.1889 -1.6767 -0.0141
H 2.8730 -0.7608 1.3316
H 0.9893 1.0397 0.8241
H -1.1940 1.0295 0.8877
H -1.6240 -0.3899 1.8793

## C=CN(C)CNC(C)=O

1: C1-C2-N3-C4 -7°; C2-N3-C5-N6 76°; N3-C5-N6-C7 97°; C5-N6-C7-C8 -176°, 0.000
2: C1-C2-N3-C4 -7°; C2-N3-C5-N6 74°; N3-C5-N6-C7 95°; C5-N6-C7-C8 -174°, 0.006
3: C1-C2-N3-C4 -151°; C2-N3-C5-N6 -70°; N3-C5-N6-C7 -98°; C5-N6-C7-C8 176°, 0.033
4: C1-C2-N3-C4 143°; C2-N3-C5-N6 -77°; N3-C5-N6-C7 124°; C5-N6-C7-C8 -174°, 0.134
5: C1-C2-N3-C4 8°; C2-N3-C5-N6 155°; N3-C5-N6-C7 -71°; C5-N6-C7-C8 -9°, 0.153

## CNC#CCOc1ccccn1

1: C4-C5-O6-C7 -73°; C5-O6-C7-C8 173°, 0.000
2: C4-C5-O6-C7 -178°; C5-O6-C7-C8 180°, 0.002
3: C4-C5-O6-C7 -75°; C5-O6-C7-C8 174°, 0.011

## FC(F)[C@@H]1C[C@@H]2CN[C@@H](Cl)[C@@H](C#C[C@@H]3CC[C@@H](Cl)C3)[C@H]2C1

1: F1-C2-C4-C5 -58°, 0.000
2: F1-C2-C4-C5 60°, 0.001
3: F1-C2-C4-C5 -177°, 0.004
4: F1-C2-C4-C5 60°, 0.252
5: F1-C2-C4-C5 65°, 0.258